**Computed enthalpies of isomers (isolated molecules, 298.15 K)**

C11H17N3O (±0.011 eV):

isomer: relative enthalpy (eV)
O[C@@H]1CCC[C@@H]1CCCc1cnncn1: 0.000
O[C@@H]1CCC[C@H]1CCCc1cnncn1: 0.093

C8H8ClNO3 (±0.01 eV):

O=C(CCCl)O/N=C\c1ccco1: 0.000
O=C(CCCl)O/N=C/c1ccco1: 0.058

C8H12N2O2 (±0.01 eV):

CC(=O)N/C(=C\C(N)=O)C1CC1: 0.000
CC(=O)N/C(=C/C(N)=O)C1CC1: 0.299

C7H9BrO3 (±0.009 eV):

CC(=O)OCC(=O)/C=C/CBr: 0.000
CC(=O)OCC(=O)/C=C\CBr: 0.048

C11H13NO3S (±0.011 eV):

CC(=O)N/C=C\c1cccc(S(C)(=O)=O)c1: 0.000
CC(=O)N/C=C/c1cccc(S(C)(=O)=O)c1: 0.024

C10H10N4O4S2 (±0.04 eV):

Cc1nsc(C(=O)Nc2cc(S(N)(=O)=O)ccc2O)n1: 0.000
COC(=O)c1ncc(NS(=O)(=O)c2cc[nH]c2)nc1S: 1.241
O=S(=O)(CS(=O)(=O)c1ccnnn1)Nc1ccccc1: 3.706